## Conformers (computed, gas phase, atoms numbered as in the SMILES, hydrogens last, ±0.1 kcal/mol)

### CC(=O)N[C@@H]1CC[C@@H](C(C)(C)C)CC[C@@H](/C=N\c2ccccc2)C1

{"conformer": "1", "shape": "C1-C2-N4-C5 -177°; C2-N4-C5-C6 -155°; C7-C8-C9-C10 64°; C14-C15-C16-N17 -119°; C16-N17-C18-C19 67°", "relative_energy_kcal_per_mol": 0.00}
{"conformer": "2", "shape": "C1-C2-N4-C5 -179°; C2-N4-C5-C6 -157°; C7-C8-C9-C10 178°; C14-C15-C16-N17 -93°; C16-N17-C18-C19 99°", "relative_energy_kcal_per_mol": 0.88}
{"conformer": "3", "shape": "C1-C2-N4-C5 179°; C2-N4-C5-C6 -89°; C7-C8-C9-C10 -50°; C14-C15-C16-N17 -168°; C16-N17-C18-C19 71°", "relative_energy_kcal_per_mol": 2.05}
{"conformer": "4", "shape": "C1-C2-N4-C5 18°; C2-N4-C5-C6 -151°; C7-C8-C9-C10 177°; C14-C15-C16-N17 -156°; C16-N17-C18-C19 77°", "relative_energy_kcal_per_mol": 4.64}

### CC(=O)N[C@@H]1CC[C@@H](C(C)(C)C)CC[C@H](/C=N/c2ccccc2)C1

{"conformer": "1", "shape": "C1-C2-N4-C5 -178°; C2-N4-C5-C6 -79°; C7-C8-C9-C10 -54°; C14-C15-C16-N17 -122°; C16-N17-C18-C19 -134°; hydrogen bond N4-H···N17 1.95 Å", "relative_energy_kcal_per_mol": 0.00}
{"conformer": "2", "shape": "C1-C2-N4-C5 178°; C2-N4-C5-C6 -164°; C7-C8-C9-C10 56°; C14-C15-C16-N17 6°; C16-N17-C18-C19 137°", "relative_energy_kcal_per_mol": 0.22}
{"conformer": "3", "shape": "C1-C2-N4-C5 180°; C2-N4-C5-C6 -159°; C7-C8-C9-C10 -54°; C14-C15-C16-N17 0°; C16-N17-C18-C19 -47°", "relative_energy_kcal_per_mol": 1.92}
{"conformer": "4", "shape": "C1-C2-N4-C5 179°; C2-N4-C5-C6 -164°; C7-C8-C9-C10 -55°; C14-C15-C16-N17 103°; C16-N17-C18-C19 129°", "relative_energy_kcal_per_mol": 2.57}
{"conformer": "5", "shape": "C1-C2-N4-C5 -177°; C2-N4-C5-C6 53°; C7-C8-C9-C10 -176°; C14-C15-C16-N17 -162°; C16-N17-C18-C19 -41°", "relative_energy_kcal_per_mol": 2.62}

### CC(=O)N[C@@H]1CC[C@@H](C(C)(C)C)CC[C@H](/C=N\c2ccccc2)C1

{"conformer": "1", "shape": "C1-C2-N4-C5 -173°; C2-N4-C5-C6 -77°; C7-C8-C9-C10 -179°; C14-C15-C16-N17 168°; C16-N17-C18-C19 115°", "relative_energy_kcal_per_mol": 0.00}
{"conformer": "2", "shape": "C1-C2-N4-C5 -178°; C2-N4-C5-C6 -156°; C7-C8-C9-C10 -65°; C14-C15-C16-N17 139°; C16-N17-C18-C19 78°", "relative_energy_kcal_per_mol": 0.60}
{"conformer": "3", "shape": "C1-C2-N4-C5 -179°; C2-N4-C5-C6 -78°; C7-C8-C9-C10 -60°; C14-C15-C16-N17 151°; C16-N17-C18-C19 -81°", "relative_energy_kcal_per_mol": 1.02}
{"conformer": "4", "shape": "C1-C2-N4-C5 -177°; C2-N4-C5-C6 -160°; C7-C8-C9-C10 -48°; C14-C15-C16-N17 102°; C16-N17-C18-C19 -98°", "relative_energy_kcal_per_mol": 2.01}
{"conformer": "5", "shape": "C1-C2-N4-C5 -179°; C2-N4-C5-C6 -155°; C7-C8-C9-C10 56°; C14-C15-C16-N17 99°; C16-N17-C18-C19 92°", "relative_energy_kcal_per_mol": 2.17}